Computed conformers (isolated molecules, atoms numbered as in the SMILES, hydrogens last, ±0.4 kJ/mol)

**C[C@H]1[C@H]2[C@H](OC(F)(F)F)c3nncnc3[C@]2([N+](=O)[O-])C[C@@H]1C(F)F**

conformer: shape | ΔE (kJ/mol)
1: C3-C4-O5-C6 96°; C4-O5-C6-F7 179°; C15-C16-N17-O18 -133°; C20-C21-C22-F23 57° | 0.00
2: C3-C4-O5-C6 99°; C4-O5-C6-F7 -180°; C15-C16-N17-O18 -132°; C20-C21-C22-F23 57° | 3.87
3: C3-C4-O5-C6 132°; C4-O5-C6-F7 57°; C15-C16-N17-O18 47°; C20-C21-C22-F23 57° | 4.28
4: C3-C4-O5-C6 171°; C4-O5-C6-F7 100°; C15-C16-N17-O18 -135°; C20-C21-C22-F23 179° | 9.72
5: C3-C4-O5-C6 -43°; C4-O5-C6-F7 -166°; C15-C16-N17-O18 45°; C20-C21-C22-F23 57° | 12.93

**C[C@H]1[C@H]2[C@@H](OC(F)(F)F)c3nncnc3[C@@]2([N+](=O)[O-])C[C@@H]1C(F)F**

1: C3-C4-O5-C6 -92°; C4-O5-C6-F7 -63°; C15-C16-N17-O18 109°; C20-C21-C22-F23 -51° | 0.00
2: C3-C4-O5-C6 -154°; C4-O5-C6-F7 -62°; C15-C16-N17-O18 -37°; C20-C21-C22-F23 63° | 0.42
3: C3-C4-O5-C6 -91°; C4-O5-C6-F7 176°; C15-C16-N17-O18 -25°; C20-C21-C22-F23 67° | 0.46
4: C3-C4-O5-C6 -139°; C4-O5-C6-F7 59°; C15-C16-N17-O18 -41°; C20-C21-C22-F23 -60° | 6.50

**C[C@H]1[C@@H]2[C@H](OC(F)(F)F)c3nncnc3[C@@]2([N+](=O)[O-])C[C@@H]1C(F)F**

1: C3-C4-O5-C6 104°; C4-O5-C6-F7 61°; C15-C16-N17-O18 -179°; C20-C21-C22-F23 177° | 0.00
2: C3-C4-O5-C6 179°; C4-O5-C6-F7 -51°; C15-C16-N17-O18 -3°; C20-C21-C22-F23 178° | 0.02
3: C3-C4-O5-C6 117°; C4-O5-C6-F7 -59°; C15-C16-N17-O18 -2°; C20-C21-C22-F23 60° | 0.12
4: C3-C4-O5-C6 90°; C4-O5-C6-F7 57°; C15-C16-N17-O18 -112°; C20-C21-C22-F23 64° | 16.19
5: C3-C4-O5-C6 119°; C4-O5-C6-F7 -179°; C15-C16-N17-O18 -104°; C20-C21-C22-F23 -54° | 18.13

**C[C@H]1[C@H]2[C@H](C[C@@H]1C(F)F)CN(C)[C@@H]2C=O**

1: C5-C6-C7-F8 -53°; N11-C13-C14-O15 140° | 0.00
2: C5-C6-C7-F8 -177°; N11-C13-C14-O15 136° | 0.62
3: C5-C6-C7-F8 65°; N11-C13-C14-O15 137° | 1.46
4: C5-C6-C7-F8 -53°; N11-C13-C14-O15 133° | 13.06

**C[C@H]1[C@H]([C@H](O)C#N)NC[C@H]2CN[C@@H](O)[C@H]21**

1: C2-C3-C4-O5 -63°; C3-C4-O5-H22 -37°; N12-C13-O14-H31 -73°; C1 on C2 equatorial; C4 on C3 equatorial; C11 on C10 equatorial; C13 on C15 axial; hydrogen bond O5-H···N8 2.19 Å | 0.00
2: C2-C3-C4-O5 -173°; C3-C4-O5-H22 34°; N12-C13-O14-H31 -76°; hydrogen bond O5-H···N8 2.00 Å; hydrogen bond N8-H···O14 2.25 Å | 3.82
3: C2-C3-C4-O5 -164°; C3-C4-O5-H22 22°; N12-C13-O14-H31 -37°; C1 on C2 equatorial; C4 on C3 equatorial; C11 on C10 equatorial; C13 on C15 axial; hydrogen bond O5-H···N8 1.95 Å | 7.12
4: C2-C3-C4-O5 -82°; C3-C4-O5-H22 -53°; N12-C13-O14-H31 -73°; hydrogen bond O5-H···N8 2.18 Å | 8.77
5: C2-C3-C4-O5 -62°; C3-C4-O5-H22 -171°; N12-C13-O14-H31 -23°; C1 on C2 equatorial; C4 on C3 equatorial; C11 on C10 equatorial; C13 on C15 axial | 9.69

**C[C@H]1[C@H]([C@H](O)C#N)NC[C@@H]2CN[C@H](O)[C@@H]21**

1: C2-C3-C4-O5 -65°; C3-C4-O5-H22 -42°; N12-C13-O14-H31 45°; hydrogen bond O5-H···N8 2.18 Å | 0.00
2: C2-C3-C4-O5 -63°; C3-C4-O5-H22 -39°; N12-C13-O14-H31 -33°; C1 on C2 equatorial; C4 on C3 equatorial; C11 on C10 axial; C13 on C15 equatorial; hydrogen bond O5-H···N8 2.25 Å | 0.91
3: C2-C3-C4-O5 -62°; C3-C4-O5-H22 -40°; N12-C13-O14-H31 -59°; C1 on C2 equatorial; C4 on C3 equatorial; C11 on C10 axial; C13 on C15 equatorial; hydrogen bond O5-H···N8 2.26 Å | 12.60